Effects of one substituent, computed (gas phase, 298.15 K, machine-learned potential, ±0.5 kcal/mol):

Bond dissociation enthalpy

substituent: molecule; product; bond dissociation enthalpy (kcal/mol)
4-methoxyphenyl: COc1ccc(CSC(=O)C[Si](C)(C)C)cc1; [CH2]c1ccc(OC)cc1 + C[Si](C)(C)CC(=O)[S]; 66.9
4-pyridyl: C[Si](C)(C)CC(=O)SCc1ccncc1; C[Si](C)(C)CC(=O)[S] + [CH2]c1ccncc1; 67.5
cyano: C[Si](C)(C)CC(=O)SCC#N; C[Si](C)(C)CC(=O)[S] + [CH2]C#N; 67.8
chloro: C[Si](C)(C)CC(=O)SCCl; C[Si](C)(C)CC(=O)[S] + [CH2]Cl; 73.8
methylsulfinyl: CS(=O)CSC(=O)C[Si](C)(C)C; [CH2]S(C)=O + C[Si](C)(C)CC(=O)[S]; 77.3

Deprotonation enthalpy

substituent: molecule; product; deprotonation enthalpy (kcal/mol)
2-furyl: O=C(Cc1ccco1)SCC1CC1; O=C([CH-]c1ccco1)SCC1CC1; 343.5
methoxymethyl: COCCC(=O)SCC1CC1; COC[CH-]C(=O)SCC1CC1; 352.6
amino: NCC(=O)SCC1CC1; N[CH-]C(=O)SCC1CC1; 358.5
methyl: CCC(=O)SCC1CC1; C[CH-]C(=O)SCC1CC1; 360.4
H: CC(=O)SCC1CC1; [CH2-]C(=O)SCC1CC1; 360.5

Proton affinity

substituent: molecule; product; proton affinity (kcal/mol)
4-nitrophenyl: CC(N)c1ccc([N+](=O)[O-])cc1; CC([NH3+])c1ccc([N+](=O)[O-])cc1; 213.1
phenoxy: CC(N)Oc1ccccc1; CC([NH3+])Oc1ccccc1; 216.4
ethyl: CCC(C)N; CCC(C)[NH3+]; 221.9
isopropyl: CC(C)C(C)N; CC(C)C(C)[NH3+]; 223.0
tert-butyl: CC(N)C(C)(C)C; CC([NH3+])C(C)(C)C; 223.9